Molecules relaxed and distorted, calculated positions (Å). Atoms in the order of the SMILES, hydrogens last

Nc1ccc(C=C=CCCF)cc1:

28.4 kcal/mol higher:
N1: at (-0.844, 0.123, 4.498)
C2: at (-0.813, 0.241, 3.116)
C3: at (-1.347, 1.470, 2.573)
C4: at (-1.346, 1.608, 1.157)
C5: at (-0.848, 0.551, 0.362)
C6: at (-0.880, 0.756, -1.029)
C7: at (-0.541, -0.107, -2.046)
C8: at (-0.105, -1.014, -2.916)
C9: at (1.328, -1.043, -3.352)
C10: at (2.327, -0.055, -2.699)
F11: at (3.494, -0.294, -3.211)
C12: at (-0.374, -0.568, 0.924)
C13: at (-0.355, -0.797, 2.312)
H14: at (-0.886, 0.895, 5.046)
H15: at (-0.201, -0.573, 4.889)
H16: at (-1.619, 2.246, 3.221)
H17: at (-1.708, 2.572, 0.804)
H18: at (-1.289, 1.766, -1.438)
H19: at (-0.845, -1.774, -3.283)
H20: at (1.706, -2.138, -3.114)
H21: at (1.392, -1.019, -4.424)
H22: at (2.313, -0.232, -1.596)
H23: at (1.975, 0.943, -2.871)
H24: at (-0.136, -1.377, 0.315)
H25: at (-0.004, -1.778, 2.709)

Relaxed:
N1: at (-0.894, 0.057, 4.525)
C2: at (-0.858, 0.243, 3.143)
C3: at (-1.325, 1.424, 2.568)
C4: at (-1.340, 1.576, 1.188)
C5: at (-0.896, 0.560, 0.342)
C6: at (-0.914, 0.760, -1.114)
C7: at (-0.520, -0.123, -2.004)
C8: at (-0.094, -1.007, -2.870)
C9: at (1.332, -1.112, -3.345)
C10: at (2.242, -0.120, -2.662)
F11: at (3.540, -0.302, -3.120)
C12: at (-0.432, -0.623, 0.925)
C13: at (-0.414, -0.782, 2.300)
H14: at (-0.870, 0.909, 5.059)
H15: at (-0.226, -0.612, 4.871)
H16: at (-1.680, 2.225, 3.203)
H17: at (-1.703, 2.501, 0.759)
H18: at (-1.284, 1.717, -1.466)
H19: at (-0.801, -1.721, -3.280)
H20: at (1.702, -2.121, -3.158)
H21: at (1.375, -0.955, -4.424)
H22: at (2.245, -0.263, -1.582)
H23: at (1.952, 0.906, -2.881)
H24: at (-0.083, -1.426, 0.290)
H25: at (-0.056, -1.708, 2.732)

CO/C=C/C=C\c1ccco1:

Relaxed:
C1: at (0.800, -2.116, -2.712)
O2: at (0.650, -3.127, -1.731)
C3: at (0.330, -2.700, -0.494)
C4: at (0.138, -1.433, -0.086)
C5: at (-0.205, -1.172, 1.294)
C6: at (-0.438, 0.019, 1.883)
C7: at (-0.410, 1.342, 1.312)
C8: at (-0.644, 2.553, 1.897)
C9: at (-0.489, 3.541, 0.879)
C10: at (-0.172, 2.863, -0.251)
O11: at (-0.119, 1.524, -0.010)
H12: at (1.050, -2.625, -3.636)
H13: at (-0.130, -1.558, -2.835)
H14: at (1.600, -1.427, -2.439)
H15: at (0.232, -3.535, 0.188)
H16: at (0.235, -0.603, -0.767)
H17: at (-0.284, -2.046, 1.931)
H18: at (-0.684, 0.019, 2.937)
H19: at (-0.896, 2.710, 2.931)
H20: at (-0.596, 4.606, 0.971)
H21: at (0.036, 3.166, -1.261)

36.2 kcal/mol higher:
C1: at (0.857, -2.162, -2.743)
O2: at (0.581, -3.209, -1.719)
C3: at (0.254, -2.707, -0.491)
C4: at (0.142, -1.394, -0.105)
C5: at (-0.240, -1.205, 1.230)
C6: at (-0.475, 0.008, 1.881)
C7: at (-0.421, 1.300, 1.276)
C8: at (-0.667, 2.584, 1.847)
C9: at (-0.531, 3.579, 0.842)
C10: at (-0.206, 2.877, -0.287)
O11: at (-0.097, 1.511, 0.072)
H12: at (1.065, -2.614, -3.583)
H13: at (-0.114, -1.513, -2.799)
H14: at (1.537, -1.379, -2.410)
H15: at (0.233, -3.522, 0.234)
H16: at (0.234, -0.621, -0.675)
H17: at (-0.276, -2.031, 1.902)
H18: at (-0.661, -0.026, 2.913)
H19: at (-0.937, 2.723, 2.880)
H20: at (-0.634, 4.603, 0.988)
H21: at (-0.050, 3.133, -1.268)

NC(=O)/C=C\[C@H]1C[C@H]1F:

Relaxed:
N1: at (2.149, 1.879, 1.825)
C2: at (1.281, 1.391, 0.892)
O3: at (0.963, 2.050, -0.083)
C4: at (0.808, 0.014, 1.179)
C5: at (-0.060, -0.681, 0.432)
C6: at (-0.714, -0.241, -0.804)
C7: at (-0.860, -1.277, -1.923)
C8: at (-2.044, -0.841, -1.155)
F9: at (-2.585, -1.747, -0.285)
H10: at (2.439, 2.834, 1.735)
H11: at (2.316, 1.399, 2.687)
H12: at (1.205, -0.459, 2.068)
H13: at (-0.317, -1.678, 0.769)
H14: at (-0.545, 0.781, -1.097)
H15: at (-0.495, -2.268, -1.701)
H16: at (-0.737, -0.943, -2.942)
H17: at (-2.802, -0.215, -1.598)

70.7 kcal/mol higher:
N1: at (2.120, 1.753, 1.772)
C2: at (1.352, 1.308, 0.953)
O3: at (1.007, 1.968, -0.069)
C4: at (0.798, 0.029, 1.233)
C5: at (-0.079, -0.762, 0.437)
C6: at (-0.642, -0.278, -0.764)
C7: at (-0.838, -1.329, -1.859)
C8: at (-1.951, -0.803, -1.114)
F9: at (-2.418, -1.726, -0.304)
H10: at (2.481, 2.983, 1.741)
H11: at (2.250, 1.313, 2.748)
H12: at (1.163, -0.592, 2.090)
H13: at (-0.251, -1.687, 0.870)
H14: at (-0.469, 0.770, -1.137)
H15: at (-0.448, -2.306, -1.719)
H16: at (-0.880, -1.051, -3.003)
H17: at (-2.865, -0.264, -1.560)

COCNC(=O)CNC(C)=O:

Relaxed:
C1: at (-1.860, -1.287, 1.655)
O2: at (-0.979, -0.600, 2.521)
C3: at (-0.896, 0.772, 2.231)
N4: at (-0.229, 1.055, 0.989)
C5: at (-0.905, 1.315, -0.159)
O6: at (-2.116, 1.420, -0.238)
C7: at (-0.008, 1.463, -1.384)
N8: at (0.619, 0.212, -1.765)
C9: at (1.761, -0.220, -1.178)
C10: at (2.309, -1.532, -1.673)
O11: at (2.312, 0.420, -0.292)
H12: at (-1.907, -2.314, 2.005)
H13: at (-1.499, -1.274, 0.624)
H14: at (-2.857, -0.843, 1.677)
H15: at (-1.890, 1.219, 2.173)
H16: at (-0.328, 1.210, 3.047)
H17: at (0.773, 0.928, 0.915)
H18: at (0.781, 2.186, -1.183)
H19: at (-0.628, 1.812, -2.203)
H20: at (0.160, -0.377, -2.434)
H21: at (3.349, -1.387, -1.953)
H22: at (2.281, -2.247, -0.853)
H23: at (1.758, -1.933, -2.521)

26.4 kcal/mol higher:
C1: at (-1.860, -1.287, 1.655)
O2: at (-0.979, -0.600, 2.521)
C3: at (-0.896, 0.772, 2.231)
N4: at (-0.229, 1.055, 0.989)
C5: at (-0.905, 1.315, -0.159)
O6: at (-1.970, 1.407, -0.228)
C7: at (-0.008, 1.463, -1.384)
N8: at (0.619, 0.212, -1.765)
C9: at (1.761, -0.220, -1.178)
C10: at (2.309, -1.532, -1.673)
O11: at (2.312, 0.420, -0.292)
H12: at (-1.907, -2.314, 2.005)
H13: at (-1.499, -1.274, 0.624)
H14: at (-2.857, -0.843, 1.677)
H15: at (-1.890, 1.219, 2.173)
H16: at (-0.328, 1.210, 3.047)
H17: at (0.773, 0.928, 0.915)
H18: at (0.781, 2.186, -1.183)
H19: at (-0.628, 1.812, -2.203)
H20: at (0.160, -0.377, -2.434)
H21: at (3.349, -1.387, -1.953)
H22: at (2.281, -2.247, -0.853)
H23: at (1.758, -1.933, -2.521)